Calculated bonds broken and formed (gas phase, 298.15 K, bond dissociation enthalpies in kJ/mol, ±2 kJ/mol):

COCSCCl + ClCl → COCSC(Cl)Cl + Cl
Broken: C-H in COCSCCl 393.8, Cl-Cl in ClCl 242.0
Formed: C-Cl in COCSC(Cl)Cl 305.2, H-Cl in Cl 431.1
ΔH = 635.8 - 736.3 = -100.5 kJ/mol

CNC(=O)CC(N)=O + BrBr → NC(=O)CC(=O)Br + CNBr
Broken: C-N in CNC(=O)CC(N)=O 417.1, Br-Br in BrBr 192.5
Formed: C-Br in NC(=O)CC(=O)Br 286.9, N-Br in CNBr 207.0
ΔH = 609.6 - 493.9 = 115.7 kJ/mol